**Calculated bonds broken and formed (isolated molecules, 298.15 K, bond dissociation enthalpies in kJ/mol, machine-learned potential, ±2 kJ/mol)**

CC(=O)NC1CCN(C=O)C1 + OO -> CC(=O)NC1CCN(O)C1 + O=CO; broken N-C in CC(=O)NC1CCN(C=O)C1 386, O-O in OO 210; formed N-O in CC(=O)NC1CCN(O)C1 255, C-O in O=CO 457; ΔH 596 - 712 = -116 kJ/mol

CC(=O)NC1CCN(O)C1 + CCl -> CO + CC(=O)NC1CCN(Cl)C1; broken O-N in CC(=O)NC1CCN(O)C1 255, C-Cl in CCl 350; formed O-C in CO 384, N-Cl in CC(=O)NC1CCN(Cl)C1 233; ΔH 605 - 617 = -12 kJ/mol